Bond dissociation enthalpies, computed (gas phase, 298.15 K, ±0.4 kcal/mol)

NCC(O)O:

{"bond": "C-N", "radicals_formed": "[NH2] + [CH2]C(O)O", "bond_dissociation_enthalpy_kcal_per_mol": 90.2}
{"bond": "C-C", "radicals_formed": "[CH2]N + O[CH]O", "bond_dissociation_enthalpy_kcal_per_mol": 87.4}
{"bond": "C-O", "radicals_formed": "NC[CH]O + [OH]", "bond_dissociation_enthalpy_kcal_per_mol": 99.8}
{"bond": "N-H", "radicals_formed": "[NH]CC(O)O + [H]", "bond_dissociation_enthalpy_kcal_per_mol": 102.0}
{"bond": "C-H", "radicals_formed": "N[CH]C(O)O + [H]", "bond_dissociation_enthalpy_kcal_per_mol": 94.1}
{"bond": "C-H", "radicals_formed": "NC[C](O)O + [H]", "bond_dissociation_enthalpy_kcal_per_mol": 95.8}
{"bond": "O-H", "radicals_formed": "NCC([O])O + [H]", "bond_dissociation_enthalpy_kcal_per_mol": 105.7}

CN(C)C1CCN1:

{"bond": "C-N", "radicals_formed": "[CH3] + C[N]C1CCN1", "bond_dissociation_enthalpy_kcal_per_mol": 78.8}
{"bond": "C-N", "radicals_formed": "C[N]C + [CH]1CCN1", "bond_dissociation_enthalpy_kcal_per_mol": 80.6}
{"bond": "C-H", "radicals_formed": "[CH2]N(C)C1CCN1 + [H]", "bond_dissociation_enthalpy_kcal_per_mol": 91.7}
{"bond": "C-H", "radicals_formed": "CN(C)[C]1CCN1 + [H]", "bond_dissociation_enthalpy_kcal_per_mol": 91.0}
{"bond": "C-H", "radicals_formed": "CN(C)C1[CH]CN1 + [H]", "bond_dissociation_enthalpy_kcal_per_mol": 102.2}
{"bond": "C-H", "radicals_formed": "CN(C)C1C[CH]N1 + [H]", "bond_dissociation_enthalpy_kcal_per_mol": 94.4}
{"bond": "N-H", "radicals_formed": "CN(C)C1CC[N]1 + [H]", "bond_dissociation_enthalpy_kcal_per_mol": 95.4}